Proton affinities (calculated, isolated molecules, 298.15 K, ±0.019 eV):

CSCCCC(C)(C)C

ion formed	atom	proton affinity (eV)
C[SH+]CCCC(C)(C)C	S	8.860

CCC(=S)CBr

ion formed	atom	proton affinity (eV)
CCC(=[SH+])CBr	S	8.578

CSCN=C=N

ion formed	atom	proton affinity (eV)
CSCN=C=[NH2+]	N	9.007
CSC[NH+]=C=N	N	8.835
C[SH+]CN=C=N	S	8.597

COCC(N)(O)[SiH3]

ion formed	atom	proton affinity (eV)
COCC([NH3+])(O)[SiH3]	N	9.539